**Enthalpies of isomers (calculated, isolated molecules, 298.15 K, from a machine-learned potential, ±0.8 kJ/mol)**

C6H14O3S

{"isomer": "COCC[C@@H](CO)[S@@](C)=O", "delta_h_relative_to_the_lowest_isomer_listed_kj_per_mol": 3.6}
{"isomer": "COCC[C@@H](CO)[S@](C)=O", "delta_h_relative_to_the_lowest_isomer_listed_kj_per_mol": 0.0}

C5H8O2

{"isomer": "O/C=C\\C[C@@H]1CO1", "delta_h_relative_to_the_lowest_isomer_listed_kj_per_mol": 0.0}
{"isomer": "O/C=C/C[C@@H]1CO1", "delta_h_relative_to_the_lowest_isomer_listed_kj_per_mol": 13.4}